## Calculated enthalpies of isomers (isolated molecules, 298.15 K, from a machine-learned potential, ±0.3 kcal/mol)

### C9H17FN2O

{"isomer": "C[C@@H]1CC[C@@H](F)C[C@H](C)N1C(N)=O", "delta_h_relative_to_the_lowest_isomer_listed_kcal_per_mol": 4.0}
{"isomer": "C[C@@H]1CC[C@H](F)C[C@H](C)N1C(N)=O", "delta_h_relative_to_the_lowest_isomer_listed_kcal_per_mol": 2.4}
{"isomer": "C[C@@H]1CC[C@@H](F)C[C@@H](C)N1C(N)=O", "delta_h_relative_to_the_lowest_isomer_listed_kcal_per_mol": 1.4}
{"isomer": "C[C@@H]1CC[C@H](F)C[C@@H](C)N1C(N)=O", "delta_h_relative_to_the_lowest_isomer_listed_kcal_per_mol": 0.0}

### C4H6BrFO

{"isomer": "O=C[C@@H](Br)CCF", "delta_h_relative_to_the_lowest_isomer_listed_kcal_per_mol": 1.9}
{"isomer": "O=CCC[C@@H](F)Br", "delta_h_relative_to_the_lowest_isomer_listed_kcal_per_mol": 0.0}